Computed conformers of CCCSSCC(C)C (isolated molecules, atoms numbered as in the SMILES, hydrogens last, ±0.4 kJ/mol)

conformer	shape	energy above the lowest (kJ/mol)
1	C1-C2-C3-S4 -180°; C2-C3-S4-S5 64°; C3-S4-S5-C6 94°; S4-S5-C6-C7 -65°; S5-C6-C7-C8 -61°	0.00
2	C1-C2-C3-S4 -63°; C2-C3-S4-S5 -61°; C3-S4-S5-C6 -94°; S4-S5-C6-C7 67°; S5-C6-C7-C8 60°	0.52
3	C1-C2-C3-S4 176°; C2-C3-S4-S5 66°; C3-S4-S5-C6 -94°; S4-S5-C6-C7 -65°; S5-C6-C7-C8 -63°	1.36
4	C1-C2-C3-S4 179°; C2-C3-S4-S5 -177°; C3-S4-S5-C6 -95°; S4-S5-C6-C7 66°; S5-C6-C7-C8 -176°	3.46
5	C1-C2-C3-S4 -63°; C2-C3-S4-S5 -69°; C3-S4-S5-C6 94°; S4-S5-C6-C7 91°; S5-C6-C7-C8 -65°	4.18